**Calculated heats of reaction (gas phase, 298.15 K, ±1 kcal/mol)**

reaction: type, heat of reaction (kcal/mol), Gibbs energy of reaction (kcal/mol)
C#Cc1ocnc1CNC1CNCC(O)C1C(C)=O + ClCl = C#Cc1ocnc1CNC1CNC(Cl)C(O)C1C(C)=O + Cl: chlorination of a saturated carbon, -28.8, -28.5
C#Cc1ocnc1CNC1CNCC(O)C1C(C)=O + C#N = C#Cc1ocnc1CNC1CNCC(O)C1C(C)(O)C#N: addition of hydrogen cyanide to the carbonyl group, -7.7, 4.6
C#Cc1ocnc1CNC1CNCC(O)C1C(C)=O + C = C#Cc1ocnc1CNC1CNCC(O)C1C=O + CC: exchange of groups with methane, 14.1, 12.2
C#Cc1ocnc1CNC1CNCC(O)C1C(C)=O + NO = C#Cc1ocnc1CNC1CNCC(O)C1C(C)=NO + O: oxime formation, -5.0, -4.9